## Conformers, computed (isolated molecules, atoms numbered as in the SMILES, hydrogens last, from a machine-learned potential, ±0.1 kcal/mol)

### CC[C@H]1C[C@H](N)[C@H](CNO)[C@@H](N)[C@H]1S(C)(=O)=O

| conformer | shape | energy above the lowest (kcal/mol) |
| --- | --- | --- |
| 1 | C1-C2-C3-C4 -176°; C4-C5-N6-H27 54°; C5-C7-C8-N9 158°; C7-C8-N9-O10 -165°; C8-N9-O10-H33 -128°; C2 on C3 equatorial; N6 on C5 axial; C8 on C7 equatorial; N12 on C11 equatorial; S14 on C13 axial | 0.00 |
| 2 | C1-C2-C3-C4 77°; C4-C5-N6-H27 61°; C5-C7-C8-N9 -67°; C7-C8-N9-O10 -164°; C8-N9-O10-H33 -125°; C2 on C3 equatorial; N6 on C5 axial; C8 on C7 equatorial; N12 on C11 equatorial; S14 on C13 axial; hydrogen bond N12-H···O16 2.29 Å | 0.63 |
| 3 | C1-C2-C3-C4 75°; C4-C5-N6-H27 178°; C5-C7-C8-N9 178°; C7-C8-N9-O10 -178°; C8-N9-O10-H33 127°; C2 on C3 axial; N6 on C5 equatorial; C8 on C7 axial; N12 on C11 axial; S14 on C13 equatorial; hydrogen bond N12-H···O17 2.18 Å | 2.91 |
| 4 | C1-C2-C3-C4 74°; C4-C5-N6-H27 72°; C5-C7-C8-N9 177°; C7-C8-N9-O10 73°; C8-N9-O10-H33 127°; C2 on C3 axial; N6 on C5 equatorial; C8 on C7 axial; N12 on C11 axial; S14 on C13 equatorial; hydrogen bond N12-H···O17 2.16 Å | 4.08 |
| 5 | C1-C2-C3-C4 72°; C4-C5-N6-H27 56°; C5-C7-C8-N9 56°; C7-C8-N9-O10 -173°; C8-N9-O10-H33 -124°; C2 on C3 equatorial; N6 on C5 axial; C8 on C7 equatorial; N12 on C11 equatorial; S14 on C13 axial | 4.37 |

### CC[C@H]1C[C@H](N)[C@H](CNO)[C@@H](N)[C@@H]1S(C)(=O)=O

| conformer | shape | energy above the lowest (kcal/mol) |
| --- | --- | --- |
| 1 | C1-C2-C3-C4 -72°; C4-C5-N6-H27 67°; C5-C7-C8-N9 -67°; C7-C8-N9-O10 -86°; C8-N9-O10-H33 126°; C2 on C3 equatorial; N6 on C5 axial; C8 on C7 equatorial; N12 on C11 equatorial; S14 on C13 equatorial; hydrogen bond N12-H···O17 1.99 Å | 0.00 |
| 2 | C1-C2-C3-C4 63°; C4-C5-N6-H27 -54°; C5-C7-C8-N9 173°; C7-C8-N9-O10 -75°; C8-N9-O10-H33 130° | 0.70 |
| 3 | C1-C2-C3-C4 -65°; C4-C5-N6-H27 45°; C5-C7-C8-N9 -64°; C7-C8-N9-O10 95°; C8-N9-O10-H33 -87°; C2 on C3 equatorial; N6 on C5 axial; C8 on C7 equatorial; N12 on C11 equatorial; S14 on C13 equatorial; hydrogen bond O10-H···N6 1.87 Å; hydrogen bond N12-H···O17 2.08 Å | 1.28 |
| 4 | C1-C2-C3-C4 -79°; C4-C5-N6-H27 -179°; C5-C7-C8-N9 -64°; C7-C8-N9-O10 -83°; C8-N9-O10-H33 119°; C2 on C3 equatorial; N6 on C5 axial; C8 on C7 equatorial; N12 on C11 equatorial; S14 on C13 equatorial; hydrogen bond N12-H···O16 2.20 Å | 1.55 |
| 5 | C1-C2-C3-C4 57°; C4-C5-N6-H27 173°; C5-C7-C8-N9 152°; C7-C8-N9-O10 177°; C8-N9-O10-H33 124°; C2 on C3 equatorial; N6 on C5 axial; C8 on C7 equatorial; N12 on C11 equatorial; S14 on C13 equatorial; hydrogen bond N9-H···N12 2.19 Å; hydrogen bond N12-H···O16 2.05 Å | 1.68 |

### CC[C@H]1C[C@H](N)[C@H](F)c2cn(CN[C@@H]3CCNC[C@@H]3NN)cc21

| conformer | shape | energy above the lowest (kcal/mol) |
| --- | --- | --- |
| 1 | C1-C2-C3-C4 62°; C4-C5-N6-H33 178°; C10-N11-C12-N13 126°; N11-C12-N13-C14 -91°; C12-N13-C14-C15 -166°; N13 on C14 equatorial; N20 on C19 axial | 0.00 |
| 2 | C1-C2-C3-C4 -63°; C4-C5-N6-H33 178°; C10-N11-C12-N13 55°; N11-C12-N13-C14 65°; C12-N13-C14-C15 -64°; N13 on C14 equatorial; N20 on C19 axial; hydrogen bond N20-H···N17 2.25 Å | 1.72 |
| 3 | C1-C2-C3-C4 61°; C4-C5-N6-H33 55°; C10-N11-C12-N13 -100°; N11-C12-N13-C14 49°; C12-N13-C14-C15 -165°; N13 on C14 equatorial; N20 on C19 axial; hydrogen bond N21-H···N13 2.15 Å | 3.33 |
| 4 | C1-C2-C3-C4 63°; C4-C5-N6-H33 61°; C10-N11-C12-N13 -52°; N11-C12-N13-C14 -91°; C12-N13-C14-C15 -169° | 4.16 |
| 5 | C1-C2-C3-C4 161°; C4-C5-N6-H33 174°; C10-N11-C12-N13 65°; N11-C12-N13-C14 49°; C12-N13-C14-C15 -167°; N13 on C14 equatorial; N20 on C19 axial | 4.82 |

### CC[C@H]1C[C@H](N)[C@@H](F)c2cn(CN[C@H]3CCNC[C@H]3NN)cc21

| conformer | shape | energy above the lowest (kcal/mol) |
| --- | --- | --- |
| 1 | C1-C2-C3-C4 170°; C4-C5-N6-H33 -176°; C10-N11-C12-N13 112°; N11-C12-N13-C14 -73°; C12-N13-C14-C15 90°; N13 on C14 axial; N20 on C19 equatorial | 0.00 |
| 2 | C1-C2-C3-C4 63°; C4-C5-N6-H33 64°; C10-N11-C12-N13 -71°; N11-C12-N13-C14 -59°; C12-N13-C14-C15 90°; N13 on C14 axial; N20 on C19 equatorial | 2.22 |
| 3 | C1-C2-C3-C4 61°; C4-C5-N6-H33 59°; C10-N11-C12-N13 121°; N11-C12-N13-C14 -48°; C12-N13-C14-C15 166°; N13 on C14 axial; N20 on C19 equatorial | 2.91 |
| 4 | C1-C2-C3-C4 66°; C4-C5-N6-H33 64°; C10-N11-C12-N13 92°; N11-C12-N13-C14 -63°; C12-N13-C14-C15 150°; N13 on C14 axial; N20 on C19 equatorial | 3.04 |
| 5 | C1-C2-C3-C4 67°; C4-C5-N6-H33 64°; C10-N11-C12-N13 -70°; N11-C12-N13-C14 -57°; C12-N13-C14-C15 84°; N13 on C14 axial; N20 on C19 equatorial | 5.07 |

### CC[C@H]1C[C@H](N)[C@@H](F)c2cn(CN[C@@H]3CCNC[C@@H]3NN)cc21

| conformer | shape | energy above the lowest (kcal/mol) |
| --- | --- | --- |
| 1 | C1-C2-C3-C4 60°; C4-C5-N6-H33 69°; C10-N11-C12-N13 -61°; N11-C12-N13-C14 -76°; C12-N13-C14-C15 -87°; N13 on C14 axial; N20 on C19 equatorial | 0.00 |
| 2 | C1-C2-C3-C4 64°; C4-C5-N6-H33 65°; C10-N11-C12-N13 -57°; N11-C12-N13-C14 -69°; C12-N13-C14-C15 -82°; N13 on C14 axial; N20 on C19 equatorial | 3.78 |
| 3 | C1-C2-C3-C4 172°; C4-C5-N6-H33 -176°; C10-N11-C12-N13 69°; N11-C12-N13-C14 -176°; C12-N13-C14-C15 -69°; N13 on C14 axial; N20 on C19 equatorial | 4.53 |
| 4 | C1-C2-C3-C4 172°; C4-C5-N6-H33 -176°; C10-N11-C12-N13 -98°; N11-C12-N13-C14 -177°; C12-N13-C14-C15 -69°; N13 on C14 axial; N20 on C19 equatorial | 4.61 |
| 5 | C1-C2-C3-C4 172°; C4-C5-N6-H33 64°; C10-N11-C12-N13 -99°; N11-C12-N13-C14 166°; C12-N13-C14-C15 -160°; N13 on C14 axial; N20 on C19 equatorial | 6.74 |

### CC[C@H]1C[C@H](N)CS1

| conformer | shape | energy above the lowest (kcal/mol) |
| --- | --- | --- |
| 1 | C1-C2-C3-C4 178°; C4-C5-N6-H18 -70° | 0.00 |
| 2 | C1-C2-C3-C4 178°; C4-C5-N6-H18 54° | 0.26 |
| 3 | C1-C2-C3-C4 65°; C4-C5-N6-H18 53° | 0.69 |
| 4 | C1-C2-C3-C4 179°; C4-C5-N6-H18 -64° | 0.91 |
| 5 | C1-C2-C3-C4 179°; C4-C5-N6-H18 -176° | 0.94 |